**Geometry and vibrations (calculated, gas phase, Å, at the energy minimum)**

**O=C1NC(=O)[C@H]([SiH3])[C@H]1O, C4H7NO3Si**

16
O=C1NC(=O)[C@H]([SiH3])[C@H]1O
O 0.0960 2.5005 -1.6016
H 0.2022 -0.0198 1.6780
O -1.2945 1.6706 0.8195
C 1.4608 -0.2678 -0.0044
H -0.7282 -2.4409 -0.8568
C -0.7172 0.7717 -0.0940
H -2.0223 -1.9618 1.1156
O 2.3999 -0.9854 0.2217
C 0.2978 1.4851 -0.9849
H -1.5690 2.4476 0.3212
Si -0.6587 -2.0387 0.5617
N 1.4698 0.7684 -0.9340
H 0.1585 -2.9905 1.3269
C 0.0880 -0.3075 0.6305
H 2.2992 1.0244 -1.4457
H -1.4824 0.3441 -0.7536

Frequencies (harmonic, cm-1): 26, 117, 132, 141, 177, 241, 346, 380, 437, 503, 551, 594, 629, 661, 665, 676, 757, 848, 901, 934, 959, 962, 968, 1065, 1092, 1160, 1193, 1241, 1269, 1350, 1363, 1379, 1423, 1799, 1844, 2256, 2269, 2294, 2994, 3073, 3620, 3794
Zero-point energy: 70.2 kcal/mol
Entropy at 298.15 K (vibrations below 60 cm^-1 counted as 60): 399.0 J/(mol K)
Rotational constants (GHz): 1.965, 1.183, 0.836

**O=C1NC(=O)[C@H](c2ccc(C(F)(F)F)cc2)[C@@H]1F, C11H7F4NO2**

25
O=C1NC(=O)[C@H](c2ccc(C(F)(F)F)cc2)[C@@H]1F
C 0.2762 -3.5666 1.2761
C -1.2646 0.9160 0.3818
C -0.6567 -1.5112 0.4070
H 0.1406 -4.5699 -0.5708
O 0.5995 -4.4407 2.0329
C 0.1294 -2.0743 1.5931
H -2.1796 0.6619 0.9007
F 1.4085 -1.5556 1.6231
C -1.0048 2.2424 0.0630
H -1.7097 3.0162 0.3291
H 1.9705 1.8302 -1.5071
H -0.3289 -1.9050 2.5631
C 0.8008 0.2498 -0.6520
C -0.3660 -0.0881 0.0315
C 1.0680 1.5725 -0.9731
F 1.2522 4.1329 -1.9925
F -0.6412 4.7125 -1.1415
H 1.5016 -0.5204 -0.9411
F 1.1082 4.5945 0.1032
O -0.6115 -2.4177 -1.8764
C 0.4699 4.0028 -0.9173
H -1.7185 -1.6049 0.6530
C 0.1637 2.5660 -0.6141
C -0.4206 -2.5407 -0.6983
N 0.0134 -3.7028 -0.0732

Frequencies (harmonic, cm-1): 7, 32, 38, 50, 110, 122, 132, 179, 228, 245, 278, 310, 376, 403, 406, 413, 451, 508, 538, 585, 599, 622, 638, 648, 660, 683, 733, 758, 768, 795, 839, 852, 866, 905, 956, 974, 987, 990, 1039, 1092, 1126, 1132, 1180, 1192, 1207, 1212, 1219, 1254, 1289, 1324, 1342, 1349, 1359, 1368, 1378, 1380, 1453, 1564, 1632, 1672, 1817, 1859, 3046, 3132, 3181, 3198, 3212, 3217, 3620
Zero-point energy: 106.8 kcal/mol
Entropy at 298.15 K (vibrations below 60 cm^-1 counted as 60): 516.3 J/(mol K)
Rotational constants (GHz): 1.163, 0.182, 0.175

**O=C1NC(=O)[C@H](c2ccc(Cl)cc2)[C@@H]1O, C10H8ClNO3**

23
O=C1NC(=O)[C@H](c2ccc(Cl)cc2)[C@@H]1O
C 1.2216 -1.0830 -1.3766
H -0.8603 3.2338 0.3052
C 0.0867 -0.0633 2.0664
H 2.2381 0.2833 -2.2456
Cl -1.0057 3.6263 3.1094
H 0.3462 -0.9863 2.5666
C -0.5867 2.2297 2.1777
C 0.0819 -0.0124 0.6755
N -0.9741 -1.5114 -2.0176
O 2.1237 -0.0205 -1.3378
C -0.2638 1.1835 0.0462
O 0.3648 -0.4063 -3.5501
O -1.8061 -2.3902 -0.0596
H -1.7965 -1.6477 -2.5839
C -0.2445 1.0528 2.8256
C 0.1849 -0.9302 -2.4796
H -0.2667 1.2596 -1.0325
C 0.3809 -1.2705 -0.1057
H -0.2395 1.0113 3.9046
C -0.9354 -1.8239 -0.6602
H 1.7380 -2.0290 -1.5830
H 0.8099 -2.0120 0.5639
C -0.5977 2.3062 0.7911

Frequencies (harmonic, cm-1): 27, 50, 62, 130, 147, 154, 208, 244, 324, 333, 353, 372, 402, 414, 479, 512, 552, 593, 638, 639, 655, 686, 717, 758, 785, 812, 835, 838, 910, 931, 963, 978, 1031, 1039, 1122, 1129, 1158, 1206, 1209, 1215, 1226, 1249, 1302, 1327, 1343, 1361, 1365, 1396, 1414, 1446, 1534, 1624, 1646, 1808, 1853, 2993, 3113, 3187, 3189, 3214, 3215, 3618, 3776
Zero-point energy: 105.5 kcal/mol
Entropy at 298.15 K (vibrations below 60 cm^-1 counted as 60): 473.1 J/(mol K)
Rotational constants (GHz): 1.107, 0.296, 0.272

**O=C1NC(=O)[C@H](c2ccc(Cl)cc2)[C@H]1[SiH3], C10H10ClNO2Si**

25
O=C1NC(=O)[C@H](c2ccc(Cl)cc2)[C@H]1[SiH3]
H 1.2091 0.9295 0.9653
H -0.7924 0.0963 -2.0855
O 1.1696 2.3895 -1.4106
H 0.0108 1.6704 3.4603
H -2.1343 0.5433 3.5570
C -1.5632 2.2224 0.7321
H -0.9291 3.7348 -0.5891
H -0.1143 -0.7021 3.0930
C 0.0228 -1.8493 -2.4112
H 2.2629 -3.4012 -0.3923
C 0.8835 -2.8261 -1.9254
C 0.3629 0.8078 0.2818
H -1.6742 0.1211 0.6549
H -0.5129 -2.0146 -3.3338
H 1.9888 -1.2851 0.8641
C -0.1284 -0.6676 -1.6999
C -0.9778 0.8654 1.0497
C 1.4335 -1.4414 -0.0514
C 1.5939 -2.6332 -0.7503
C 0.3624 2.0726 -0.5777
Cl 1.0739 -4.3040 -2.8042
Si -0.8174 0.5820 2.9059
O -2.5653 2.7166 1.1835
N -0.7364 2.8243 -0.2032
C 0.5717 -0.4514 -0.5130

Frequencies (harmonic, cm-1): 16, 22, 49, 104, 116, 128, 134, 168, 206, 238, 326, 337, 387, 413, 459, 490, 509, 551, 586, 620, 641, 642, 662, 677, 707, 732, 748, 824, 839, 854, 879, 911, 934, 958, 960, 964, 978, 980, 1036, 1074, 1122, 1124, 1142, 1188, 1201, 1217, 1224, 1291, 1300, 1324, 1349, 1360, 1375, 1442, 1534, 1623, 1648, 1795, 1838, 2254, 2258, 2293, 3030, 3058, 3170, 3181, 3214, 3215, 3620
Zero-point energy: 111.9 kcal/mol
Entropy at 298.15 K (vibrations below 60 cm^-1 counted as 60): 502.1 J/(mol K)
Rotational constants (GHz): 0.949, 0.241, 0.217

**O=C1NC(=O)[C@H](c2ccc(F)cc2)[C@H]1B(O)O, C10H9BFNO4**

26
O=C1NC(=O)[C@H](c2ccc(F)cc2)[C@H]1B(O)O
C 0.0396 0.9126 0.0265
H -3.5859 -1.9269 -0.8850
H 0.6321 1.5269 -0.6556
H -0.2047 -2.1555 -3.4755
O 1.1906 1.0437 3.4431
C -0.8742 1.8809 0.7705
C 0.9485 0.3266 1.1255
N -0.4286 1.9467 2.0863
O 2.9351 0.2095 -0.4348
H 3.8923 0.1624 -0.4938
C -2.5994 -1.5756 -1.1472
O -1.8011 2.5102 0.3352
H 2.9624 0.4023 2.7248
C -0.6814 -1.7027 -2.6191
B 2.5137 0.2738 0.8568
C 0.6269 1.1127 2.3715
C -1.9681 -0.5696 -0.4245
C -0.6980 -0.1224 -0.7835
C -1.9402 -2.1233 -2.2315
C -0.0648 -0.6963 -1.8858
H -2.4876 -0.1246 0.4132
F -2.5454 -3.0935 -2.9353
H 0.6448 -0.7045 1.3413
O 3.4045 0.2767 1.8735
H -0.8354 2.5685 2.7669
H 0.9245 -0.3587 -2.1636

Frequencies (harmonic, cm-1): 19, 36, 54, 76, 116, 142, 155, 175, 232, 264, 350, 362, 388, 410, 420, 443, 485, 529, 546, 565, 617, 630, 640, 647, 661, 667, 729, 740, 750, 814, 829, 843, 866, 892, 917, 957, 978, 980, 1035, 1037, 1087, 1116, 1117, 1164, 1183, 1192, 1218, 1226, 1269, 1285, 1310, 1330, 1354, 1365, 1380, 1391, 1451, 1454, 1556, 1644, 1661, 1779, 1835, 3025, 3057, 3187, 3191, 3217, 3218, 3618, 3714, 3847
Zero-point energy: 119.3 kcal/mol
Entropy at 298.15 K (vibrations below 60 cm^-1 counted as 60): 504.6 J/(mol K)
Rotational constants (GHz): 0.777, 0.294, 0.241